Computed isomers (isolated molecules, 298.15 K):

C6H11ClO (±0.008 eV):

isomer: enthalpy above the lowest of these (eV)
- O[C@@H]1CCCC[C@H]1Cl: 0.000
- O[C@@H]1CCCC[C@@H]1Cl: 0.023

C7H11N (±0.016 eV):

- CC[C@@H]1C[C@H]1CC#N: 1.078
- CC#C[C@@H]1C[C@@H]1CN: 2.598
- N#CCC1CCCC1: 0.238
- C[C@@H]1CC[C@@H](C#N)C1: 0.182
- C#C[C@@H]1CCC[C@@H]1N: 1.827
- N#CC1CCCCC1: 0.000
- C#C[C@@H]1C[C@H]1N(C)C: 3.178
- C#CC[C@@H]1C[C@H]1CN: 2.802
- C[C@@H]1CCC[C@H]1C#N: 0.152
- C#C[C@@H]1CC[C@@H](N)C1: 1.850
- C=CC[C@@H]1CN1C=C: 2.657
- CC(C)[C@@H]1C[C@@H]1C#N: 0.977